# Bonds broken and formed (calculated, isolated molecules, 298.15 K, bond dissociation enthalpies in kJ/mol, machine-learned potential, ±2 kJ/mol)

CNC1CCCC1C#N + water, O -> methanol, CO + N#CC1CCCC1N
Broken: C-N in CNC1CCCC1C#N 343, O-H in water, O 496
Formed: C-O in methanol, CO 384, N-H in N#CC1CCCC1N 422
ΔH = 839 - 806 = 33 kJ/mol

NC(=O)C1CC(=O)N(Br)C1 + hydrogen peroxide, OO -> O=C(O)C1CC(=O)N(Br)C1 + hydroxylamine, NO
Broken: C-N in NC(=O)C1CC(=O)N(Br)C1 420, O-O in hydrogen peroxide, OO 210
Formed: C-O in O=C(O)C1CC(=O)N(Br)C1 461, N-O in hydroxylamine, NO 266
ΔH = 630 - 727 = -97 kJ/mol